## Heats of reaction, computed (isolated molecules, 298.15 K, ±0.6 kcal/mol)

reaction,reaction enthalpy (kcal/mol)
C1CC2CSOC2CN1 + ClCl = ClC1CC2CSOC2CN1 + Cl,-35.5
CSCC=NC[N+](=O)[O-] + ClCl = O=[N+]([O-])CN=CCSCCl + Cl,-27.3
BrC1CCC(Br)CC1 + ClCl = ClC1(Br)CCC(Br)CC1 + Cl,-28.3
CP(C)C(=S)Cc1ccc(Cl)cc1 + ClCl = CP(CCl)C(=S)Cc1ccc(Cl)cc1 + Cl,-26.9
N#Cc1c[nH]c2cc(C(=O)O)ccc12 = N#Cc1c[nH]c2ccccc12 + O=C=O,-3.6
C=C(C)C=NCN + C = C=C(C)C + C=NCN,11.1